Conformers (computed, gas phase, atoms numbered as in the SMILES, hydrogens last, ±0.1 kcal/mol):

CC(C)(C)C1(CCCc2ccccc2)CCCCCC1

conformer: shape | relative energy (kcal/mol)
- 1: C1-C2-C5-C6 74°; C2-C5-C6-C7 -166°; C5-C6-C7-C8 -178°; C6-C7-C8-C9 62°; C7-C8-C9-C10 -109° | 0.00
- 2: C1-C2-C5-C6 74°; C2-C5-C6-C7 -166°; C5-C6-C7-C8 -177°; C6-C7-C8-C9 176°; C7-C8-C9-C10 -94° | 0.26
- 3: C1-C2-C5-C6 48°; C2-C5-C6-C7 -85°; C5-C6-C7-C8 -165°; C6-C7-C8-C9 66°; C7-C8-C9-C10 -104° | 0.39
- 4: C1-C2-C5-C6 169°; C2-C5-C6-C7 -86°; C5-C6-C7-C8 173°; C6-C7-C8-C9 -66°; C7-C8-C9-C10 -71° | 0.67
- 5: C1-C2-C5-C6 -81°; C2-C5-C6-C7 58°; C5-C6-C7-C8 172°; C6-C7-C8-C9 65°; C7-C8-C9-C10 -103° | 2.19

C[C@H](Oc1noc([Si](C)(C)C)n1)N(C)c1ncsn1

- 1: C1-C2-O3-C4 174°; C2-O3-C4-N5 166°; O6-C7-Si8-C9 78°; C1-C2-N13-C14 75°; C2-N13-C15-N16 24° | 0.00
- 2: C1-C2-O3-C4 175°; C2-O3-C4-N5 165°; O6-C7-Si8-C9 26°; C1-C2-N13-C14 76°; C2-N13-C15-N16 -156° | 0.99
- 3: C1-C2-O3-C4 85°; C2-O3-C4-N5 176°; O6-C7-Si8-C9 -68°; C1-C2-N13-C14 50°; C2-N13-C15-N16 24° | 1.79
- 4: C1-C2-O3-C4 93°; C2-O3-C4-N5 170°; O6-C7-Si8-C9 38°; C1-C2-N13-C14 46°; C2-N13-C15-N16 -172° | 2.14
- 5: C1-C2-O3-C4 164°; C2-O3-C4-N5 -4°; O6-C7-Si8-C9 -67°; C1-C2-N13-C14 -127°; C2-N13-C15-N16 -9° | 2.95

[SiH3]COCOCCl

- 1: Si1-C2-O3-C4 178°; C2-O3-C4-O5 -70°; O3-C4-O5-C6 -65°; C4-O5-C6-Cl7 -73° | 0.00
- 2: Si1-C2-O3-C4 -89°; C2-O3-C4-O5 -70°; O3-C4-O5-C6 -63°; C4-O5-C6-Cl7 -73° | 1.32
- 3: Si1-C2-O3-C4 113°; C2-O3-C4-O5 -69°; O3-C4-O5-C6 -68°; C4-O5-C6-Cl7 -74° | 1.49
- 4: Si1-C2-O3-C4 -180°; C2-O3-C4-O5 -173°; O3-C4-O5-C6 62°; C4-O5-C6-Cl7 70° | 2.30
- 5: Si1-C2-O3-C4 -178°; C2-O3-C4-O5 -71°; O3-C4-O5-C6 177°; C4-O5-C6-Cl7 -74° | 2.65

16
[SiH3]COCOCCl conformer 1, 0.00 kcal/mol
Si -2.522 -0.564 -0.751
C -0.733 -0.074 -1.061
O -0.303 0.728 0.041
C 1.032 1.110 -0.052
O 1.920 0.027 0.138
C 1.876 -0.508 1.411
Cl 2.657 0.569 2.629
H -3.357 0.643 -0.630
H -2.612 -1.359 0.487
H -2.985 -1.377 -1.894
H -0.100 -0.960 -1.162
H -0.644 0.497 -1.992
H 1.269 1.491 -1.046
H 1.192 1.866 0.714
H 0.860 -0.661 1.762
H 2.448 -1.426 1.404

16
[SiH3]COCOCCl conformer 2, 1.32 kcal/mol
Si 1.629 1.009 -1.888
C 1.216 0.376 -0.159
O 0.309 -0.739 -0.225
C -1.027 -0.355 -0.218
O -1.435 0.157 1.037
C -1.367 -0.769 2.059
Cl -2.670 -2.011 1.944
H 0.387 1.371 -2.601
H 2.326 -0.048 -2.641
H 2.494 2.200 -1.780
H 0.807 1.157 0.487
H 2.120 0.008 0.326
H -1.226 0.454 -0.921
H -1.604 -1.244 -0.466
H -1.527 -0.245 2.992
H -0.432 -1.322 2.054

16
[SiH3]COCOCCl conformer 3, 1.49 kcal/mol
Si 1.280 -0.898 1.559
C -0.386 -1.344 0.798
O -1.134 -0.154 0.494
C -1.325 0.057 -0.863
O -0.128 0.398 -1.538
C 0.370 1.637 -1.189
Cl -0.589 2.983 -1.912
H 1.061 -0.043 2.740
H 2.107 -0.169 0.579
H 1.974 -2.136 1.966
H -0.980 -1.934 1.499
H -0.248 -1.948 -0.103
H -1.676 -0.845 -1.365
H -2.049 0.866 -0.952
H 1.370 1.721 -1.595
H 0.353 1.807 -0.116

16
[SiH3]COCOCCl conformer 4, 2.30 kcal/mol
Si 0.232 -2.614 0.763
C -0.767 -1.186 0.055
O -0.137 0.030 0.440
C -0.831 1.146 -0.056
O -0.089 2.296 0.202
C 1.146 2.331 -0.419
Cl 1.009 2.521 -2.208
H 0.281 -2.514 2.232
H 1.599 -2.583 0.214
H -0.429 -3.874 0.371
H -0.819 -1.261 -1.039
H -1.798 -1.221 0.428
H -0.999 1.026 -1.132
H -1.780 1.277 0.466
H 1.666 3.207 -0.056
H 1.713 1.419 -0.261